# Heats of reaction (computed, gas phase, 298.15 K, ±0.02 eV)

reaction: heat of reaction (eV)
CC(C)C=CC(=O)O + methane (C) -> C=CC(C)C + acetic acid (CC(=O)O): 0.242
CC(C)C=CC(=O)O + hydrogen bromide (Br) -> CC(C)C(Br)CC(=O)O: -0.660
CC(C)C=CC(=O)O + methylamine (CN) -> CNC(=O)C=CC(C)C + water (O): -0.268
CC(C)C=CC(=O)O + water (O) -> CC(C)C(O)CC(=O)O: -0.467
CC(=O)CC(=O)C(C)=O + hydrogen ([H][H]) -> CC(=O)CC(=O)C(C)O: -0.783
CC(=O)CC(=O)C(C)=O + methanol (CO) -> COC(C)(O)C(=O)CC(C)=O: -0.498
CC(=O)CC(=O)C(C)=O + methylamine (CN) -> CN=C(CC(C)=O)C(C)=O + water (O): -0.206
CC(=O)CC(=O)C(C)=O + hydrogen ([H][H]) -> CC(=O)CC(O)C(C)=O: -0.885